Calculated geometry (isolated molecules, Å, at the energy minimum):

10
C4H3BrN2
C 0.596 0.690 -0.409
H -0.065 1.036 1.627
Br 2.151 2.139 -2.007
C -0.866 -0.777 0.924
N -1.103 -2.507 -0.986
H -1.393 -0.999 1.839
N 1.249 1.792 -0.396
C -0.133 0.343 0.802
H 0.559 0.014 -1.261
C -0.995 -1.730 -0.133
SMILES: N#C/C=C\C=N\Br

16
C8H6OS
S 1.766 -1.560 -0.049
C 0.092 -0.038 -1.242
O 0.433 2.190 0.695
C 0.216 -1.203 -2.046
H -0.017 1.758 2.720
H 1.943 0.931 1.477
H -3.594 0.092 1.072
C -0.183 1.392 1.714
C 1.087 -2.114 -1.519
C -2.617 0.467 1.253
C -1.507 0.894 1.448
H 1.369 -3.074 -1.915
H -0.315 -1.358 -2.972
C 0.992 0.907 0.955
C 0.874 -0.091 -0.122
H -0.538 0.807 -1.469
SMILES: C#C[C@@H]1O[C@@H]1c1cccs1

16
C8H6OS
O 0.375 0.828 -1.864
C 0.600 -0.574 -1.663
H -1.623 0.612 3.563
H 0.698 0.451 2.319
C -1.509 0.589 2.491
C 0.679 0.385 -0.543
H -0.294 -1.180 -1.739
C 1.796 -1.131 -2.243
H -3.607 0.738 1.848
C -0.392 0.502 0.459
C -2.558 0.651 1.619
C 2.792 -1.614 -2.718
S -2.040 0.618 -0.012
H 1.671 0.649 -0.196
C -0.259 0.506 1.821
H 3.670 -2.033 -3.142
SMILES: C#C[C@@H]1O[C@H]1c1cccs1

35
C14H20O
H 0.916 -0.467 -0.899
C -0.545 -1.929 -1.459
H -1.632 -2.308 0.371
H -0.239 3.658 0.263
H 0.184 -2.484 -2.055
H -1.361 1.612 1.131
H 1.525 1.168 0.304
H -1.639 1.437 -2.458
C 1.756 -1.340 2.273
C -0.073 -0.482 -1.358
C 0.491 2.993 -0.210
H 0.749 2.027 -2.113
C -0.572 0.937 0.776
H 1.419 3.559 -0.307
C -0.028 2.587 -1.585
H 0.995 2.095 1.690
H -1.994 -0.040 -0.495
H 2.269 -0.738 3.001
H -1.458 -0.633 1.940
C 0.701 1.776 0.686
C -1.035 0.474 -0.620
C -1.285 1.729 -1.467
H -1.493 -1.969 -2.002
H -0.290 0.339 2.806
H -2.079 2.323 -1.005
H -0.822 -3.714 -0.281
C 0.553 -1.220 1.658
C 0.433 -2.378 0.809
H -0.236 3.473 -2.186
H 0.069 -0.116 -2.378
C -0.711 -2.643 -0.111
C -0.478 -0.155 1.851
C 1.575 -3.086 0.984
O 2.400 -2.471 1.876
H 1.935 -4.012 0.573
SMILES: c1occ2c1CCC[C@@H]1CCCC[C@@H]1C2

29
C8H13ClN6O
H 1.328 4.256 2.410
H 1.862 1.578 -1.308
C 0.888 3.275 2.244
H 1.127 2.645 3.098
H 2.506 2.554 1.018
C -1.881 -5.016 -0.295
C -0.694 1.404 0.226
N -0.416 -3.569 0.206
H -1.101 2.394 0.425
N -0.853 -4.745 0.549
H -1.243 0.678 0.829
H -1.646 0.822 -1.542
C 1.422 2.673 0.954
H 2.261 0.057 -0.493
N -0.739 1.122 -1.209
O -1.712 -1.572 -2.387
C 0.294 0.154 -1.474
C 1.461 0.758 -0.714
H 0.456 0.068 -2.546
N 0.021 -1.194 -0.956
N -2.108 -4.047 -1.161
H 1.223 3.346 0.116
N -1.176 -3.172 -0.813
C -0.994 -1.894 -1.478
C 0.815 1.334 0.560
H -2.452 -5.925 -0.263
Cl 1.073 0.152 1.913
H -0.194 3.398 2.209
H 0.470 -1.536 -0.119
SMILES: CC[C@@]1(Cl)CN[C@H](NC(=O)n2ncnn2)C1